Tautomeric equilibria, calculated (gas phase, 298.15 K, ±0.02 eV):

tautomer A: tautomer B; ΔH (A to B) (eV); ΔG (A to B) (eV)
- C=Cc1nc(NC(C)=O)cs1: C=Cc1nc(N=C(C)O)cs1; 0.308; 0.342
- C=Cc1nc(NC(C)=O)cs1: C=Cc1nc(NC(=C)O)cs1; 1.095; 1.124